# Geometry, computed (gas phase, Å, at the energy minimum)

25
C9H14N2
C -0.28 -0.90 1.56
H 1.70 -4.70 0.15
H -2.00 -1.14 -0.35
N -1.06 -1.27 -0.71
C 0.02 1.41 -1.48
C -0.29 0.99 -0.04
C 1.31 -1.02 -0.30
H -2.43 0.95 -0.45
H -1.85 2.43 0.28
H 2.07 -0.49 0.28
H 0.47 2.82 0.78
H 1.44 -0.76 -1.35
C -1.74 1.35 0.29
C 0.63 1.75 0.91
H -0.29 2.44 -1.62
C 1.59 -3.65 0.01
H -2.03 0.99 1.28
H 1.08 1.35 -1.70
C 1.49 -2.46 -0.13
H 1.68 1.56 0.71
H 0.43 1.51 1.96
H -0.53 0.79 -2.19
N -0.46 -1.16 2.67
H -0.86 -2.26 -0.67
C -0.10 -0.55 0.13
SMILES: C#CC[C@@](N)(C#N)C(C)(C)C

20
C6H9BN2O2
H -2.11 -0.43 0.41
H 3.98 -2.05 0.83
H 0.29 2.00 -0.54
O -2.55 2.16 0.82
H 0.62 0.44 1.42
C 1.90 -1.16 0.99
C 0.56 -0.58 1.03
N 0.76 0.25 -1.25
H -1.96 0.09 -1.24
C -0.27 -1.91 -0.86
C -0.10 -0.52 -0.36
C 3.01 -1.63 0.89
B -1.45 1.67 0.19
O -0.39 2.49 -0.06
H -2.46 3.10 1.01
H -0.07 -1.16 1.70
H 1.70 -0.14 -1.25
C -1.48 0.15 -0.26
H 0.42 0.20 -2.20
N -0.41 -2.98 -1.28
SMILES: C#CC[C@@](N)(C#N)CB(O)O

19
C7H10N2
C 1.37 0.58 -0.48
C 1.34 2.01 -0.74
N -0.40 0.74 1.17
C 1.28 3.20 -0.94
C 0.00 0.03 -0.03
H -1.02 -3.19 0.86
H -1.49 -1.71 1.68
H 0.48 -1.96 -0.65
C 0.13 -1.47 0.25
H 0.90 -1.57 1.02
N -1.75 0.35 -1.99
H 1.23 4.24 -1.13
H 2.07 0.37 0.33
H -1.96 -1.98 -0.01
H -0.41 1.74 1.00
C -1.16 -2.12 0.72
H -1.34 0.47 1.44
C -0.97 0.22 -1.15
H 1.70 0.04 -1.37
SMILES: C#CC[C@@](N)(C#N)CC

18
C6H9N3
N 1.21 -2.13 -1.68
N -0.23 0.96 -1.08
H -3.11 -0.22 1.04
H -1.94 -1.06 -0.95
H 4.01 1.58 0.23
H -0.57 0.74 -2.01
C -1.46 -0.82 0.01
C 3.06 1.15 0.45
C 0.70 0.06 0.99
H 0.82 -0.86 1.56
C 0.67 -1.31 -1.06
N -2.19 0.13 0.82
H 0.67 1.42 -1.19
H 0.07 0.73 1.57
C 2.00 0.65 0.72
C -0.07 -0.27 -0.31
H -2.31 1.00 0.31
H -1.35 -1.75 0.56
SMILES: C#CC[C@@](N)(C#N)CN

29
C13H14N2
H -0.35 2.13 0.76
H 3.99 -3.17 -0.09
H -2.63 2.58 0.45
H 0.66 0.52 2.23
N -1.61 -0.50 -2.60
H 4.89 -1.98 0.83
H -0.03 2.12 -0.98
H -2.92 -0.36 0.67
C -2.69 1.99 -0.47
C 1.50 -0.09 -0.98
C 3.92 -2.47 0.74
C -1.65 0.87 -0.34
C -5.15 1.02 -0.77
H 3.75 -3.03 1.65
H -6.13 0.62 -0.91
C 0.83 0.48 0.10
N -2.00 0.04 0.80
H 1.25 0.20 -1.99
C 2.49 -1.05 -0.77
H -2.43 2.64 -1.31
C -1.63 0.10 -1.62
C 2.83 -1.46 0.52
H 2.99 -1.49 -1.62
H -1.33 -0.72 0.89
C 2.16 -0.88 1.59
C -0.26 1.49 -0.12
C 1.17 0.08 1.39
H 2.41 -1.18 2.60
C -4.05 1.48 -0.64
SMILES: C#CC[C@@](N)(C#N)Cc1ccc(C)cc1

21
C7H11N3
C -0.57 1.41 0.38
H -1.11 0.52 -2.08
C 1.47 0.19 -0.25
H 0.63 0.08 2.28
H 3.68 2.03 2.12
C -2.13 -0.96 -0.02
N -0.75 -0.85 -0.49
N 0.04 -0.49 1.69
H -2.14 -1.20 1.03
H 1.44 0.72 -1.20
H -1.41 -1.19 -2.42
H 0.24 -0.60 -2.34
H -2.69 -0.04 -0.19
C -0.75 -0.50 -1.91
H -2.61 -1.77 -0.58
H 1.84 -0.82 -0.43
C 2.36 0.90 0.66
C 0.04 0.05 0.34
H 0.43 -1.42 1.65
N -1.08 2.45 0.32
C 3.05 1.49 1.44
SMILES: C#CC[C@@](N)(C#N)N(C)C